Computed positions (bohr), relaxed molecules. Atoms in no particular order

26
C9H14O2S
H -3.697 2.640 1.042
H 3.273 1.512 7.133
C 1.043 -3.654 1.965
H 1.147 0.115 3.161
H 0.183 4.705 -4.187
H -3.180 -1.784 -3.806
H -4.645 2.682 -4.686
O -0.943 1.061 -7.791
H -2.131 -4.428 -0.392
C 3.110 -2.269 5.880
C 3.776 -0.438 7.490
C 1.596 3.220 -4.044
C -4.459 3.265 -0.745
H 3.637 -4.210 6.276
C -0.406 -3.282 -0.419
O -1.062 -0.697 -0.699
H 4.828 -0.845 9.189
H 1.580 -5.592 2.365
H -5.712 4.875 -0.752
H 0.726 -3.908 -2.035
H 2.086 2.846 -2.083
C 1.693 -1.813 3.570
S 0.359 0.375 -5.403
C -3.891 2.071 -2.885
H 3.272 3.709 -5.122
C -2.176 -0.151 -3.023

Bonds of each atom but hydrogen, with their lengths:
C3: C15 2.815, H18 2.050, C22 2.527
O8: S23 2.805
C10: C11 2.527, H14 2.050, C22 2.748
C11: H2 2.045, C10 2.527, H17 2.039
C12: H5 2.055, H21 2.056, S23 3.387, H25 2.052
C13: H1 2.041, H19 2.040, C24 2.516
C15: C3 2.815, H9 2.071, O16 2.682, H20 2.070
O16: C15 2.682, C26 2.634
C22: C3 2.527, H4 2.045, C10 2.748
S23: O8 2.805, C12 3.387, C26 3.517
C24: H7 2.046, C13 2.516, C26 2.810
C26: H6 2.071, O16 2.634, S23 3.517, C24 2.810

Double bonds: C3=C22, O8=S23, C10=C11, C13=C24

C26 [C@@H]: H6, C24, S23 clockwise seen from O16
C22=C3 E: C10 and C15 on opposite sides

SMILES: C=C/C=C/CO[C@@H](C=C)[S@](C)=O

Atoms in the order of the SMILES: C11, C10, C22, C3, C15, O16, C26, C24, C13, S23, C12, O8

18
C6H8O4
H 2.025 -1.744 1.109
O -0.010 -6.335 -0.096
H -1.172 -1.809 -3.791
O -0.715 -6.544 -4.266
C 0.659 -1.045 -0.248
C -0.345 2.541 2.618
O -0.027 6.342 0.102
H 0.954 8.293 3.793
H 1.186 1.815 3.787
H 2.063 -2.461 -3.775
H -0.963 -8.290 -3.798
C 0.353 -2.544 -2.618
C 0.126 5.304 2.117
H -2.054 2.449 3.777
O 0.722 6.545 4.263
C -0.137 -5.302 -2.115
H -2.017 1.744 -1.108
C -0.649 1.044 0.246

Bonds of each atom but hydrogen, with their lengths:
O2: C16 2.271
O4: H11 1.825, C16 2.550
C5: H1 2.048, C12 2.821, C18 2.514
C6: H9 2.059, C13 2.847, H14 2.067, C18 2.821
O7: C13 2.272
C12: H3 2.060, C5 2.821, H10 2.066, C16 2.846
C13: C6 2.847, O7 2.272, O15 2.550
O15: H8 1.825, C13 2.550
C16: O2 2.271, O4 2.550, C12 2.846
C18: C5 2.514, C6 2.821, H17 2.048

Double bonds: O2=C16, C5=C18, O7=C13

C5=C18 E: C12 and C6 on opposite sides

SMILES: O=C(O)C/C=C/CC(=O)O

Atoms in the order of the SMILES: O2, C16, O4, C12, C5, C18, C6, C13, O7, O15

27
C9H14O3S
H -0.292 -5.823 -0.090
C 1.098 1.748 5.822
H -3.490 -5.806 1.178
O 4.109 5.582 5.220
H 2.656 0.769 6.727
H -5.226 -5.349 -3.231
C -0.371 -1.083 -2.159
H 1.067 -2.371 -2.923
C -1.034 3.365 -3.642
H -0.059 0.473 4.705
H -0.561 4.139 -1.810
C -3.259 -4.920 -2.924
H 4.179 -0.086 -1.537
H -0.043 2.742 7.213
H -1.531 0.155 -5.934
O 0.636 0.055 0.089
C 4.080 2.440 1.550
H 6.064 2.898 1.476
H -1.557 4.673 -5.120
H -4.191 -1.505 -0.685
C -1.012 0.890 -4.094
S 2.331 4.104 3.807
H -2.024 -5.392 -4.480
O 0.232 5.314 2.593
C -2.222 -5.188 -0.292
C -2.629 -2.610 -1.397
C 3.053 0.789 -0.062

Bonds of each atom but hydrogen, with their lengths:
C2: H5 2.051, H10 2.052, H14 2.055, S22 3.336
O4: S22 2.710
C7: H8 2.076, O16 2.713, C21 2.837, C26 2.830
C9: H11 2.044, H19 2.042, C21 2.516
C12: H6 2.037, H23 2.042, C25 2.842, C26 2.840
O16: C7 2.713, C27 2.531
C17: H18 2.038, S22 3.305, C27 2.526
C21: C7 2.837, C9 2.516, H15 2.048
S22: C2 3.336, O4 2.710, C17 3.305, O24 2.710
O24: S22 2.710
C25: H1 2.042, H3 2.037, C12 2.842, C26 2.834
C26: C7 2.830, C12 2.840, H20 2.042, C25 2.834
C27: H13 2.052, O16 2.531, C17 2.526

Double bonds: O4=S22, C9=C21, C17=C27, S22=O24

C7 [C@@H]: H8, O16, C26 clockwise seen from C21
C27=C17 Z: O16 and S22 on the same side

SMILES: C=C[C@@H](O/C=C\S(C)(=O)=O)C1CC1

Atoms in the order of the SMILES: C9, C21, C7, O16, C27, C17, S22, C2, O24, O4, C26, C12, C25